Conformers, computed (gas phase, atoms numbered as in the SMILES, hydrogens last, ±0.4 kJ/mol):

CCOCN(C)c1ccc(S(C)(=O)=O)n1CN:

conformer  shape                                                                                                                           energy above the lowest (kJ/mol)
1          C1-C2-O3-C4 179°; C2-O3-C4-N5 -66°; O3-C4-N5-C6 120°; C4-N5-C7-C8 -110°; C9-C10-S11-C12 95°; hydrogen bond N17-H···O3 2.23 Å    0.0
2          C1-C2-O3-C4 -180°; C2-O3-C4-N5 180°; O3-C4-N5-C6 -61°; C4-N5-C7-C8 -35°; C9-C10-S11-C12 97°; hydrogen bond N17-H···O13 2.22 Å   1.6
3          C1-C2-O3-C4 -84°; C2-O3-C4-N5 174°; O3-C4-N5-C6 -62°; C4-N5-C7-C8 -38°; C9-C10-S11-C12 -101°; hydrogen bond N17-H···O14 2.26 Å  4.5
4          C1-C2-O3-C4 -72°; C2-O3-C4-N5 -167°; O3-C4-N5-C6 61°; C4-N5-C7-C8 28°; C9-C10-S11-C12 84°                                       6.7
5          C1-C2-O3-C4 -72°; C2-O3-C4-N5 -67°; O3-C4-N5-C6 -69°; C4-N5-C7-C8 38°; C9-C10-S11-C12 -96°; hydrogen bond N17-H···O14 2.16 Å    7.1

CCOCN(C)c1ccc[nH]1:

conformer  shape                                                                                                      energy above the lowest (kJ/mol)
1          C1-C2-O3-C4 178°; C2-O3-C4-N5 -68°; O3-C4-N5-C6 153°; C4-N5-C7-C8 -142°; hydrogen bond N11-H···O3 2.15 Å   0.0
2          C1-C2-O3-C4 175°; C2-O3-C4-N5 84°; O3-C4-N5-C6 59°; C4-N5-C7-C8 124°                                       7.1
3          C1-C2-O3-C4 -170°; C2-O3-C4-N5 -77°; O3-C4-N5-C6 -57°; C4-N5-C7-C8 -127°                                   7.2
4          C1-C2-O3-C4 178°; C2-O3-C4-N5 69°; O3-C4-N5-C6 72°; C4-N5-C7-C8 -105°                                      9.2
5          C1-C2-O3-C4 -179°; C2-O3-C4-N5 179°; O3-C4-N5-C6 154°; C4-N5-C7-C8 -133°; hydrogen bond N11-H···O3 2.17 Å  9.4

CCOCN(C)c1nnc(/C=C/n2ncnn2)[nH]1:

conformer  shape                                                                                                                            energy above the lowest (kJ/mol)
1          C1-C2-O3-C4 -177°; C2-O3-C4-N5 69°; O3-C4-N5-C6 -153°; C4-N5-C7-N8 151°; N9-C10-C11-C12 3°; hydrogen bond N18-H···O3 2.14 Å      0.0
2          C1-C2-O3-C4 -83°; C2-O3-C4-N5 -72°; O3-C4-N5-C6 154°; C4-N5-C7-N8 -149°; N9-C10-C11-C12 0°; hydrogen bond N18-H···O3 2.14 Å      6.4
3          C1-C2-O3-C4 107°; C2-O3-C4-N5 -67°; O3-C4-N5-C6 154°; C4-N5-C7-N8 -151°; N9-C10-C11-C12 -1°; hydrogen bond N18-H···O3 2.16 Å     7.5
4          C1-C2-O3-C4 -179°; C2-O3-C4-N5 -179°; O3-C4-N5-C6 155°; C4-N5-C7-N8 -143°; N9-C10-C11-C12 -1°; hydrogen bond N18-H···O3 2.14 Å   9.8
5          C1-C2-O3-C4 -179°; C2-O3-C4-N5 -178°; O3-C4-N5-C6 154°; C4-N5-C7-N8 -144°; N9-C10-C11-C12 179°; hydrogen bond N18-H···O3 2.11 Å  12.4

CCOCN(C)c1nnc(/C=C\n2ncnn2)[nH]1:

conformer  shape                                                                                                                                                            energy above the lowest (kJ/mol)
1          C1-C2-O3-C4 -108°; C2-O3-C4-N5 65°; O3-C4-N5-C6 -151°; C4-N5-C7-N8 153°; N9-C10-C11-C12 180°; hydrogen bond N18-H···O3 2.25 Å; hydrogen bond N18-H···N14 1.96 Å  0.0
2          C1-C2-O3-C4 172°; C2-O3-C4-N5 71°; O3-C4-N5-C6 56°; C4-N5-C7-N8 -20°; N9-C10-C11-C12 -180°; hydrogen bond N18-H···N14 1.95 Å                                     1.2
3          C1-C2-O3-C4 76°; C2-O3-C4-N5 69°; O3-C4-N5-C6 57°; C4-N5-C7-N8 153°; N9-C10-C11-C12 -178°; hydrogen bond N18-H···N17 1.93 Å                                      3.7
4          C1-C2-O3-C4 180°; C2-O3-C4-N5 172°; O3-C4-N5-C6 62°; C4-N5-C7-N8 -24°; N9-C10-C11-C12 180°; hydrogen bond N18-H···N17 1.94 Å                                     4.4